Computed bond dissociation enthalpies of CC(=O)C1CCCC(P(=O)(O)O)C1 (isolated molecules, 298.15 K, ±0.6 kcal/mol):

bond	radicals formed	bond dissociation enthalpy (kcal/mol)
C-C	C[C]=O (acetyl radical) + O=P(O)(O)C1C[CH]CCC1	82.3
C-C	[CH3] (methyl radical) + O=[C]C1CCCC(P(=O)(O)O)C1	84.1
C-H	CC(=O)[C]1CCCC(P(=O)(O)O)C1 + [H] (hydrogen atom)	88.9
C-P	CC(=O)C1C[CH]CCC1 + O=[P](O)O	90.7
C-H	[CH2]C(=O)C1CCCC(P(=O)(O)O)C1 + [H] (hydrogen atom)	96.0
C-H	CC(=O)C1CCC[C](P(=O)(O)O)C1 + [H] (hydrogen atom)	96.2
C-H	CC(=O)C1[CH]CCC(P(=O)(O)O)C1 + [H] (hydrogen atom)	98.9
C-H	CC(=O)C1C[CH]CC(P(=O)(O)O)C1 + [H] (hydrogen atom)	99.1
C-H	CC(=O)C1[CH]C(P(=O)(O)O)CCC1 + [H] (hydrogen atom)	99.5
C-H	CC(=O)C1CC[CH]C(P(=O)(O)O)C1 + [H] (hydrogen atom)	100.1
O-H	CC(=O)C1CCCC(P([O])(=O)O)C1 + [H] (hydrogen atom)	114.9
O-P	CC(=O)C1CCCC([P](=O)O)C1 + [OH] (hydroxyl radical)	120.8